Calculated reaction thermochemistry (isolated molecules, 298.15 K, from a machine-learned potential, ±0.8 kcal/mol)

{"reaction": "CSCC(=O)Nc1cccc(-c2ccccc2)c1 + ClCl (chlorine) ⇌ CSCC(=O)Nc1cc(-c2ccccc2)ccc1Cl + Cl (hydrogen chloride)", "reaction_enthalpy_kcal_per_mol": -30.1, "gibbs_energy_of_reaction_kcal_per_mol": -29.5}
{"reaction": "CSCC(=O)Nc1cccc(-c2ccccc2)c1 + O (water) ⇌ CSCC(=O)O + Nc1cccc(-c2ccccc2)c1", "reaction_enthalpy_kcal_per_mol": 5.3, "gibbs_energy_of_reaction_kcal_per_mol": 2.8}
{"reaction": "CSCC(=O)Nc1cccc(-c2ccccc2)c1 + O[N+](=O)[O-] (nitric acid) ⇌ CSCC(=O)Nc1cccc(-c2cccc([N+](=O)[O-])c2)c1 + O (water)", "reaction_enthalpy_kcal_per_mol": -30.9, "gibbs_energy_of_reaction_kcal_per_mol": -29.1}
{"reaction": "CSCC(=O)Nc1cccc(-c2ccccc2)c1 + C (methane) ⇌ CC(=O)Nc1cccc(-c2ccccc2)c1 + CSC (dimethyl sulfide)", "reaction_enthalpy_kcal_per_mol": 5.1, "gibbs_energy_of_reaction_kcal_per_mol": 2.0}
{"reaction": "CSCC(=O)Nc1cccc(Br)c1 + ClCl (chlorine) ⇌ CSCC(=O)Nc1ccc(Cl)c(Br)c1 + Cl (hydrogen chloride)", "reaction_enthalpy_kcal_per_mol": -27.0, "gibbs_energy_of_reaction_kcal_per_mol": -26.2}
{"reaction": "CSCC(=O)Nc1cccc(Br)c1 + C (methane) ⇌ CC(=O)Nc1cccc(Br)c1 + CSC (dimethyl sulfide)", "reaction_enthalpy_kcal_per_mol": 5.0, "gibbs_energy_of_reaction_kcal_per_mol": 2.1}
{"reaction": "CSCC(=O)Nc1cccc(Br)c1 + ClCl (chlorine) ⇌ CSCC(=O)Nc1cc(Cl)cc(Br)c1 + Cl (hydrogen chloride)", "reaction_enthalpy_kcal_per_mol": -28.5, "gibbs_energy_of_reaction_kcal_per_mol": -27.8}
{"reaction": "CSCC(=O)Nc1cccc(Br)c1 + Cl (hydrogen chloride) ⇌ CSCC(=O)Nc1cccc(Cl)c1 + Br (hydrogen bromide)", "reaction_enthalpy_kcal_per_mol": 1.1, "gibbs_energy_of_reaction_kcal_per_mol": 1.1}
{"reaction": "CSCC(=O)Nc1cccc(C#N)c1 + C (methane) ⇌ C#N (hydrogen cyanide) + CSCC(=O)Nc1cccc(C)c1", "reaction_enthalpy_kcal_per_mol": 8.6, "gibbs_energy_of_reaction_kcal_per_mol": 7.5}
{"reaction": "CSCC(=O)Nc1cccc(C#N)c1 + ClCl (chlorine) ⇌ CSC(Cl)C(=O)Nc1cccc(C#N)c1 + Cl (hydrogen chloride)", "reaction_enthalpy_kcal_per_mol": -24.5, "gibbs_energy_of_reaction_kcal_per_mol": -23.9}
{"reaction": "CSCC(=O)Nc1cccc(C#N)c1 + C (methane) ⇌ CCSC + N#Cc1cccc(NC=O)c1", "reaction_enthalpy_kcal_per_mol": 10.8, "gibbs_energy_of_reaction_kcal_per_mol": 8.2}
{"reaction": "CSCC(=O)Nc1cccc(C#N)c1 + ClCl (chlorine) ⇌ CSCC(=O)Nc1cccc(C#N)c1Cl + Cl (hydrogen chloride)", "reaction_enthalpy_kcal_per_mol": -27.9, "gibbs_energy_of_reaction_kcal_per_mol": -27.1}
{"reaction": "CSCC(=O)Nc1cccc(C(=O)O)c1 + C (methane) ⇌ CC(=O)Nc1cccc(C(=O)O)c1 + CSC (dimethyl sulfide)", "reaction_enthalpy_kcal_per_mol": 4.8, "gibbs_energy_of_reaction_kcal_per_mol": 1.9}
{"reaction": "CSCC(=O)Nc1cccc(C(=O)O)c1 + ClCl (chlorine) ⇌ CSCC(=O)Nc1cc(Cl)cc(C(=O)O)c1 + Cl (hydrogen chloride)", "reaction_enthalpy_kcal_per_mol": -28.6, "gibbs_energy_of_reaction_kcal_per_mol": -28.0}
{"reaction": "CSCC(=O)Nc1cccc(C(=O)O)c1 + OO (hydrogen peroxide) ⇌ CS(=O)CC(=O)Nc1cccc(C(=O)O)c1 + O (water)", "reaction_enthalpy_kcal_per_mol": -53.7, "gibbs_energy_of_reaction_kcal_per_mol": -51.7}
{"reaction": "CSCC(=O)Nc1cccc(C(=O)O)c1 + ClCl (chlorine) ⇌ CSC(Cl)C(=O)Nc1cccc(C(=O)O)c1 + Cl (hydrogen chloride)", "reaction_enthalpy_kcal_per_mol": -24.8, "gibbs_energy_of_reaction_kcal_per_mol": -24.0}
{"reaction": "CSCC(=O)Nc1cccc(C(C)=O)c1 + OO (hydrogen peroxide) ⇌ CC(=O)c1cccc(NC(=O)CS(C)=O)c1 + O (water)", "reaction_enthalpy_kcal_per_mol": -52.8, "gibbs_energy_of_reaction_kcal_per_mol": -50.8}
{"reaction": "CSCC(=O)Nc1cccc(C(C)=O)c1 + O (water) ⇌ CC(=O)c1cccc(N)c1 + CSCC(=O)O", "reaction_enthalpy_kcal_per_mol": 5.1, "gibbs_energy_of_reaction_kcal_per_mol": 2.9}
{"reaction": "CSCC(=O)Nc1cccc(C(C)=O)c1 + O (water) ⇌ CSCC(=O)Nc1cccc(C(C)(O)O)c1", "reaction_enthalpy_kcal_per_mol": -2.9, "gibbs_energy_of_reaction_kcal_per_mol": 9.0}
{"reaction": "CSCC(=O)Nc1cccc(C(C)=O)c1 + NO (hydroxylamine) ⇌ CSCC(=O)Nc1cccc(C(C)=NO)c1 + O (water)", "reaction_enthalpy_kcal_per_mol": -9.8, "gibbs_energy_of_reaction_kcal_per_mol": -8.5}
{"reaction": "CSCC(=O)Nc1cccc(C(F)(F)F)c1 + O (water) ⇌ CSCC(=O)O + Nc1cccc(C(F)(F)F)c1", "reaction_enthalpy_kcal_per_mol": 4.6, "gibbs_energy_of_reaction_kcal_per_mol": 2.3}
{"reaction": "CSCC(=O)Nc1cccc(C(F)(F)F)c1 + O[N+](=O)[O-] (nitric acid) ⇌ CSCC(=O)Nc1cccc(C(F)(F)F)c1[N+](=O)[O-] + O (water)", "reaction_enthalpy_kcal_per_mol": -21.7, "gibbs_energy_of_reaction_kcal_per_mol": -19.7}
{"reaction": "CSCC(=O)Nc1cccc(C(F)(F)F)c1 + C (methane) ⇌ CSCC(=O)Nc1cccc(C)c1 + FC(F)F (fluoroform)", "reaction_enthalpy_kcal_per_mol": 5.2, "gibbs_energy_of_reaction_kcal_per_mol": 2.6}
{"reaction": "CSCC(=O)Nc1cccc(C(F)(F)F)c1 + O[N+](=O)[O-] (nitric acid) ⇌ CSCC(=O)Nc1cc(C(F)(F)F)ccc1[N+](=O)[O-] + O (water)", "reaction_enthalpy_kcal_per_mol": -27.2, "gibbs_energy_of_reaction_kcal_per_mol": -25.4}
{"reaction": "CSCC(=O)Nc1cccc(Cl)c1 + ClCl (chlorine) ⇌ CSC(Cl)C(=O)Nc1cccc(Cl)c1 + Cl (hydrogen chloride)", "reaction_enthalpy_kcal_per_mol": -24.8, "gibbs_energy_of_reaction_kcal_per_mol": -23.9}
{"reaction": "CSCC(=O)Nc1cccc(Cl)c1 + C (methane) ⇌ CCSC + O=CNc1cccc(Cl)c1", "reaction_enthalpy_kcal_per_mol": 10.7, "gibbs_energy_of_reaction_kcal_per_mol": 8.0}
{"reaction": "CSCC(=O)Nc1cccc(Cl)c1 + O (water) ⇌ CSCC(=O)O + Nc1cccc(Cl)c1", "reaction_enthalpy_kcal_per_mol": 4.6, "gibbs_energy_of_reaction_kcal_per_mol": 2.5}
{"reaction": "CSCC(=O)Nc1cccc(Cl)c1 + ClCl (chlorine) ⇌ CSCC(=O)Nc1cc(Cl)ccc1Cl + Cl (hydrogen chloride)", "reaction_enthalpy_kcal_per_mol": -29.4, "gibbs_energy_of_reaction_kcal_per_mol": -28.7}
{"reaction": "CSCC(=O)Nc1cccc(F)c1 + C (methane) ⇌ CCSC + O=CNc1cccc(F)c1", "reaction_enthalpy_kcal_per_mol": 10.7, "gibbs_energy_of_reaction_kcal_per_mol": 7.9}
{"reaction": "CSCC(=O)Nc1cccc(F)c1 + O[N+](=O)[O-] (nitric acid) ⇌ CSCC(=O)Nc1cc(F)cc([N+](=O)[O-])c1 + O (water)", "reaction_enthalpy_kcal_per_mol": -29.1, "gibbs_energy_of_reaction_kcal_per_mol": -27.6}
{"reaction": "CSCC(=O)Nc1cccc(F)c1 + ClCl (chlorine) ⇌ CSC(Cl)C(=O)Nc1cccc(F)c1 + Cl (hydrogen chloride)", "reaction_enthalpy_kcal_per_mol": -24.9, "gibbs_energy_of_reaction_kcal_per_mol": -24.0}
{"reaction": "CSCC(=O)Nc1cccc(F)c1 + OO (hydrogen peroxide) ⇌ CS(=O)CC(=O)Nc1cccc(F)c1 + O (water)", "reaction_enthalpy_kcal_per_mol": -53.8, "gibbs_energy_of_reaction_kcal_per_mol": -51.8}
{"reaction": "CSCC(=O)Nc1cccc(N)c1 + O[N+](=O)[O-] (nitric acid) ⇌ CSCC(=O)Nc1cccc(N)c1[N+](=O)[O-] + O (water)", "reaction_enthalpy_kcal_per_mol": -28.6, "gibbs_energy_of_reaction_kcal_per_mol": -26.5}
{"reaction": "CSCC(=O)Nc1cccc(N)c1 + ClCl (chlorine) ⇌ Nc1cccc(NC(=O)CSCCl)c1 + Cl (hydrogen chloride)", "reaction_enthalpy_kcal_per_mol": -25.7, "gibbs_energy_of_reaction_kcal_per_mol": -24.3}
{"reaction": "CSCC(=O)Nc1cccc(N)c1 + ClCl (chlorine) ⇌ CSCC(=O)Nc1ccc(Cl)c(N)c1 + Cl (hydrogen chloride)", "reaction_enthalpy_kcal_per_mol": -30.4, "gibbs_energy_of_reaction_kcal_per_mol": -29.6}
{"reaction": "CSCC(=O)Nc1cccc(N)c1 + C (methane) ⇌ CC(=O)Nc1cccc(N)c1 + CSC (dimethyl sulfide)", "reaction_enthalpy_kcal_per_mol": 5.0, "gibbs_energy_of_reaction_kcal_per_mol": 2.0}
{"reaction": "CSCC(=O)Nc1cccc(NC(C)=O)c1 + C (methane) ⇌ CC(=O)Nc1cccc(NC=O)c1 + CCSC", "reaction_enthalpy_kcal_per_mol": 10.5, "gibbs_energy_of_reaction_kcal_per_mol": 7.5}
{"reaction": "CSCC(=O)Nc1cccc(NC(C)=O)c1 + O[N+](=O)[O-] (nitric acid) ⇌ CSCC(=O)Nc1cc(NC(C)=O)ccc1[N+](=O)[O-] + O (water)", "reaction_enthalpy_kcal_per_mol": -30.2, "gibbs_energy_of_reaction_kcal_per_mol": -28.4}
{"reaction": "CSCC(=O)Nc1cccc(NC(C)=O)c1 + ClCl (chlorine) ⇌ CSCC(=O)Nc1cc(Cl)cc(NC(C)=O)c1 + Cl (hydrogen chloride)", "reaction_enthalpy_kcal_per_mol": -29.1, "gibbs_energy_of_reaction_kcal_per_mol": -28.6}
{"reaction": "CSCC(=O)Nc1cccc(NC(C)=O)c1 + ClCl (chlorine) ⇌ CSCC(=O)Nc1cccc(NC(=O)CCl)c1 + Cl (hydrogen chloride)", "reaction_enthalpy_kcal_per_mol": -26.8, "gibbs_energy_of_reaction_kcal_per_mol": -25.6}
{"reaction": "CSCC(=O)Nc1cccc(O)c1 + ClCl (chlorine) ⇌ CSC(Cl)C(=O)Nc1cccc(O)c1 + Cl (hydrogen chloride)", "reaction_enthalpy_kcal_per_mol": -25.0, "gibbs_energy_of_reaction_kcal_per_mol": -24.2}
{"reaction": "CSCC(=O)Nc1cccc(O)c1 + O[N+](=O)[O-] (nitric acid) ⇌ CSCC(=O)Nc1cccc(O)c1[N+](=O)[O-] + O (water)", "reaction_enthalpy_kcal_per_mol": -29.5, "gibbs_energy_of_reaction_kcal_per_mol": -27.2}
{"reaction": "CSCC(=O)Nc1cccc(O)c1 + ClCl (chlorine) ⇌ CSCC(=O)Nc1cccc(O)c1Cl + Cl (hydrogen chloride)", "reaction_enthalpy_kcal_per_mol": -29.7, "gibbs_energy_of_reaction_kcal_per_mol": -28.9}
{"reaction": "CSCC(=O)Nc1cccc(O)c1 + ClCl (chlorine) ⇌ CSCC(=O)Nc1ccc(Cl)c(O)c1 + Cl (hydrogen chloride)", "reaction_enthalpy_kcal_per_mol": -29.7, "gibbs_energy_of_reaction_kcal_per_mol": -29.0}
{"reaction": "CSCC(=O)Nc1cccc(SC)c1 + O[N+](=O)[O-] (nitric acid) ⇌ CSCC(=O)Nc1cc(SC)cc([N+](=O)[O-])c1 + O (water)", "reaction_enthalpy_kcal_per_mol": -29.8, "gibbs_energy_of_reaction_kcal_per_mol": -28.3}
{"reaction": "CSCC(=O)Nc1cccc(SC)c1 + OO (hydrogen peroxide) ⇌ CSc1cccc(NC(=O)CS(C)=O)c1 + O (water)", "reaction_enthalpy_kcal_per_mol": -53.5, "gibbs_energy_of_reaction_kcal_per_mol": -51.5}
{"reaction": "CSCC(=O)Nc1cccc(SC)c1 + ClCl (chlorine) ⇌ CSCC(=O)Nc1cccc(SC)c1Cl + Cl (hydrogen chloride)", "reaction_enthalpy_kcal_per_mol": -27.4, "gibbs_energy_of_reaction_kcal_per_mol": -26.7}
{"reaction": "CSCC(=O)Nc1cccc(SC)c1 + O (water) ⇌ CSCC(=O)O + CSc1cccc(N)c1", "reaction_enthalpy_kcal_per_mol": 6.7, "gibbs_energy_of_reaction_kcal_per_mol": 4.1}